Computed isomers (isolated molecules, 298.15 K):

C13H14O2 (±0.2 kcal/mol)

| isomer | ΔH relative to the lowest isomer listed (kcal/mol) |
| --- | --- |
| CC(=O)O/C=C/c1cccc(C2CC2)c1 | 0.0 |
| CC(=O)O/C=C\c1cccc(C2CC2)c1 | 0.0 |

C10H12N4O (±0.7 kcal/mol)

| isomer | ΔH relative to the lowest isomer listed (kcal/mol) |
| --- | --- |
| ONc1nncnc1C#CC1CCCC1 | 119.5 |
| C(#C[C@@H]1C[C@H]2CCO[C@H]2C1)c1nn[nH]n1 | 92.5 |
| N#Cc1cc(C(=O)C[C@@H]2C[C@@H]2NN)c[nH]1 | 73.0 |
| C[C@@H](c1ccccc1CO)n1cnnn1 | 54.0 |
| [N-]=[N+]=NCC(=O)NCCc1ccccc1 | 51.2 |
| CN(C)c1cccc(Oc2nc[nH]n2)c1 | 46.6 |
| Cc1noc(N(C)c2ccncc2C)n1 | 44.5 |
| CN(C)c1nc2ccc(C(N)=O)cc2[nH]1 | 0.0 |

C14H22N4O2S (±0.3 kcal/mol)

| isomer | ΔH relative to the lowest isomer listed (kcal/mol) |
| --- | --- |
| O=C(NCCc1csc(NO)c1)[C@@]12CCCC[C@H]1NCN2 | 1.7 |
| O=C(NCCc1csc(NO)c1)[C@@]12CCCC[C@@H]1NCN2 | 0.0 |

C13H13ClO3 (±0.3 kcal/mol)

| isomer | ΔH relative to the lowest isomer listed (kcal/mol) |
| --- | --- |
| C=CO[C@@H](/C=C\CC(=O)O)c1ccc(Cl)cc1 | 1.4 |
| C=CO[C@@H](/C=C/CC(=O)O)c1ccc(Cl)cc1 | 0.0 |